A relaxed molecule, calculated positions (Å). Atoms in the order of the SMILES, hydrogens last

# O=C1[C@H](CCO)CC[C@@H]1S

O1: at (-0.888, -0.755, -1.675)
C2: at (0.003, -0.218, -1.057)
C3: at (0.150, -0.183, 0.456)
C4: at (-1.185, -0.170, 1.194)
C5: at (-1.697, -1.560, 1.540)
O6: at (-1.668, -2.461, 0.451)
C7: at (1.081, 1.009, 0.682)
C8: at (2.032, 0.965, -0.519)
C9: at (1.127, 0.588, -1.694)
S10: at (0.391, 2.103, -2.387)
H11: at (0.697, -1.102, 0.706)
H12: at (-1.079, 0.394, 2.124)
H13: at (-1.924, 0.356, 0.585)
H14: at (-1.068, -1.996, 2.318)
H15: at (-2.711, -1.479, 1.944)
H16: at (-1.741, -1.959, -0.370)
H17: at (1.605, 0.950, 1.634)
H18: at (0.503, 1.935, 0.669)
H19: at (2.567, 1.898, -0.683)
H20: at (2.772, 0.176, -0.378)
H21: at (1.619, 0.028, -2.485)
H22: at (-0.589, 1.481, -3.055)

Bonds of each atom but hydrogen, with their lengths:
O1: C2 1.210
C2: O1 1.210, C3 1.521, C9 1.523
C3: C2 1.521, C4 1.525, C7 1.529, H11 1.098
C4: C3 1.525, C5 1.521, H12 1.093, H13 1.093
C5: C4 1.521, O6 1.414, H14 1.091, H15 1.095
O6: C5 1.414, H16 0.965
C7: C3 1.529, C8 1.533, H17 1.088, H18 1.092
C8: C7 1.533, C9 1.530, H19 1.088, H20 1.091
C9: C2 1.523, C8 1.530, S10 1.821, H21 1.087
S10: C9 1.821, H22 1.339